**Conformers, computed (isolated molecules, atoms numbered as in the SMILES, hydrogens last, from a machine-learned potential, ±0.1 kcal/mol)**

O=C(N[C@H]1CCCc2ccccc21)c1ccccn1:

conformer,shape,energy above the lowest (kcal/mol)
1,O1-C2-N3-C4 -1°; C2-N3-C4-C5 79°; O1-C2-C14-C15 -1°,0.00
2,O1-C2-N3-C4 2°; C2-N3-C4-C5 85°; O1-C2-C14-C15 0°,0.32
3,O1-C2-N3-C4 -4°; C2-N3-C4-C5 134°; O1-C2-C14-C15 -3°,0.60
4,O1-C2-N3-C4 1°; C2-N3-C4-C5 -67°; O1-C2-C14-C15 0°,2.35

O=C(N[C@H]1CCCc2cnoc21)[C@H]1CCCCOC1:

conformer,shape,energy above the lowest (kcal/mol)
1,O1-C2-N3-C4 -2°; C2-N3-C4-C5 78°; O1-C2-C13-C14 -80°,0.00
2,O1-C2-N3-C4 -6°; C2-N3-C4-C5 81°; O1-C2-C13-C14 -55°,0.52
3,O1-C2-N3-C4 -5°; C2-N3-C4-C5 81°; O1-C2-C13-C14 -61°,0.58
4,O1-C2-N3-C4 -13°; C2-N3-C4-C5 140°; O1-C2-C13-C14 -26°,1.10